# Enthalpies of isomers (calculated, gas phase, 298.15 K, machine-learned potential, ±0.8 kJ/mol)

## C4H5F3N2O

isomer,ΔH relative to the lowest isomer listed (kJ/mol)
NC(=O)[C@@H]1N[C@H]1C(F)(F)F,0
NC(=O)[C@@H]1N[C@@H]1C(F)(F)F,14

## C10H12F3NO3S

isomer,ΔH relative to the lowest isomer listed (kJ/mol)
C=C[C@@]1(C=O)SCC[C@]1(COC(F)(F)F)C(N)=O,0
C=C[C@@]1(C=O)SCC[C@@]1(COC(F)(F)F)C(N)=O,2

## C6H11NO2

isomer,ΔH relative to the lowest isomer listed (kJ/mol)
CN(C)/C=C/CC(=O)O,0
CN(C)/C=C\CC(=O)O,12

## C5H12N2OS

isomer,ΔH relative to the lowest isomer listed (kJ/mol)
CN[C@@H]1C[C@H](O)SCN1,8
CN[C@@H]1C[C@@H](O)SCN1,0